Reaction thermochemistry, calculated (gas phase, 298.15 K, ±4 kJ/mol):

reaction	type	ΔH (kJ/mol)
C=Cc1cc(N(C)C)ncc1C(C)C + Br ⇌ CC(C)c1cnc(N(C)C)cc1CCBr	addition of hydrogen bromide to the C=C bond	-69.0
C=Cc1cc(N(C)C)ncc1C(C)C + Br ⇌ CC(C)c1cnc(N(C)C)cc1C(C)Br	addition of hydrogen bromide to the C=C bond	-71.5
C=Cc1cc(N(C)C)ncc1C(C)C + ClCl ⇌ C=Cc1cc(N(C)C)ncc1C(C)(C)Cl + Cl	chlorination of a saturated carbon	-129.5
C=Cc1cc(N(C)C)ncc1C(C)C + O[N+](=O)[O-] ⇌ C=Cc1c(C(C)C)cnc(N(C)C)c1[N+](=O)[O-] + O	nitration of the aromatic ring with nitric acid	-92.9
C=Cc1cc(N(C)C)ncc1C(C)C + C=CC=C ⇌ CC(C)c1cnc(N(C)C)cc1C1CC=CCC1	Diels-Alder reaction with 1,3-butadiene	-160.4
C=Cc1cc(N(C)C)ncc1C(C)C + O[N+](=O)[O-] ⇌ C=Cc1cc(N(C)C)nc([N+](=O)[O-])c1C(C)C + O	nitration of the aromatic ring with nitric acid	-117.2
C=Cc1cc(N(C)C)ncc1C(C)C + O ⇌ CC(C)c1cnc(N(C)C)cc1CCO	addition of water to the C=C bond	-37.0
C=Cc1cc(N(C)C)ncc1C(C)C + ClCl ⇌ C=Cc1cc(N(C)C)nc(Cl)c1C(C)C + Cl	chlorination of the aromatic ring	-124.4